Electron affinities of radicals, calculated (gas phase, 298.15 K, ±0.4 kcal/mol):

radical: anion, electron affinity (kcal/mol)
N#C[C](O)CCF: N#C[C-](O)CCF, 30.9
COC(=O)[CH]CCC=O: COC(=O)[CH-]CCC=O, 43.4
COC(=O)CC[CH]C=O: COC(=O)CC[CH-]C=O, 45.8
C=C([O])CSC: C=C([O-])CSC, 46.5
[O]CC(O)CCCl: [O-]CC(O)CCCl, 62.8
[O]C(CO)CCCl: [O-]C(CO)CCCl, 64.2
N#CC([O])CCF: N#CC([O-])CCF, 71.5